# Reaction enthalpies from bond strengths, calculated (gas phase, 298.15 K, bond dissociation enthalpies in kJ/mol, ±2 kJ/mol)

CC(=O)OCOC(=O)C(N)S(C)(=O)=O + O (water) → CC(=O)OCOO + CS(=O)(=O)C(N)C=O; broken O-C in CC(=O)OCOC(=O)C(N)S(C)(=O)=O 416.5, O-H in O (water) 496.4; formed O-O in CC(=O)OCOO 183.6, C-H in CS(=O)(=O)C(N)C=O 386.1; ΔH 912.9 - 569.7 = 343.2 kJ/mol

OCNCCc1ccccc1 + [H][H] (hydrogen) → Cc1ccccc1 (toluene) + CNCO; broken C-C in OCNCCc1ccccc1 294.6, H-H in [H][H] (hydrogen) 435.4; formed C-H in Cc1ccccc1 (toluene) 374.7, C-H in CNCO 385.6; ΔH 730.0 - 760.3 = -30.3 kJ/mol

O=C(O)C1CN1CF + C (methane) → CC1CN1CF + O=CO (formic acid); broken C-C in O=C(O)C1CN1CF 409.6, C-H in C (methane) 438.0; formed C-C in CC1CN1CF 407.9, C-H in O=CO (formic acid) 411.6; ΔH 847.6 - 819.5 = 28.1 kJ/mol

C#CCC(N)(O)CC=O + C (methane) → CC(N)(O)CC=O + C#CC (propyne); broken C-C in C#CCC(N)(O)CC=O 313.5, C-H in C (methane) 438.0; formed C-C in CC(N)(O)CC=O 363.6, C-H in C#CC (propyne) 382.9; ΔH 751.5 - 746.5 = 5.0 kJ/mol